Calculated reaction energies (gas phase, 298.15 K, ±0.02 eV):

reaction,type,reaction enthalpy (eV),ΔG (eV)
C#CCC=CC#N + methane (C) -> acetylene (C#C) + CCC=CC#N,exchange of groups with methane,0.250,0.242
C#CCC=CC#N + hydrogen ([H][H]) -> C=CCC=CC#N,hydrogenation of the C#C bond to C=C,-1.765,-1.390
C#CCC=CC#N + water (O) -> C#CCC(O)CC#N,addition of water to the C=C bond,-0.498,-0.011
C#CCC=CC#N + water (O) -> C#CCC=CC(N)=O,addition of water to the C≡N bond,-0.782,-0.333
C#CCC=CC#N + chlorine (ClCl) -> C#CC(Cl)C=CC#N + hydrogen chloride (Cl),chlorination of a saturated carbon,-1.041,-1.025
C#CCC=CC#N + methane (C) -> C#CCC=CC + hydrogen cyanide (C#N),exchange of groups with methane,0.412,0.389
C#CCC=CC#N + hydrogen chloride (Cl) -> C#CCC(Cl)CC#N,addition of hydrogen chloride to the C=C bond,-0.589,-0.120
C#CCC=CC#N + hydrogen bromide (Br) -> C#CCCC(Br)C#N,addition of hydrogen bromide to the C=C bond,-0.508,-0.036
C#CCC=CC(=O)O + bromine (BrBr) -> C#CCC(Br)C(Br)C(=O)O,addition of bromine to the C=C bond,-0.930,-0.420
C#CCC=CC(=O)O + hydrogen bromide (Br) -> C#CCCC(Br)C(=O)O,addition of hydrogen bromide to the C=C bond,-0.557,-0.084
C#CCC=CC(=O)O + chlorine (ClCl) -> C#CC(Cl)C=CC(=O)O + hydrogen chloride (Cl),chlorination of a saturated carbon,-1.056,-1.034
C#CCC=CC(=O)O -> allylacetylene (C#CCC=C) + carbon dioxide (O=C=O),loss of carbon dioxide,-0.174,-0.625
C#CCC=CC(=O)O + hydrogen chloride (Cl) -> C#CCC(Cl)CC(=O)O,addition of hydrogen chloride to the C=C bond,-0.604,-0.129
C#CCC=CC(=O)O + hydrogen ([H][H]) -> C=CCC=CC(=O)O,hydrogenation of the C#C bond to C=C,-1.753,-1.374
C#CCC=CC(=O)O + methane (C) -> propyne (C#CC) + CC=CC(=O)O,exchange of groups with methane,0.033,-0.023
C#CCC=CC(=O)O + water (O) -> C#CCCC(O)C(=O)O,addition of water to the C=C bond,-0.417,0.078